**Computed proton affinities (isolated molecules, 298.15 K, machine-learned potential, ±0.5 kcal/mol)**

CC(=O)Oc1cscc1C:

| ion formed | atom | proton affinity (kcal/mol) |
| --- | --- | --- |
| CC(=[OH+])Oc1cscc1C | O | 199.2 |
| CC(=O)[OH+]c1cscc1C | O | 180.5 |

C=CC1CN(Cl)CCO1:

| ion formed | atom | proton affinity (kcal/mol) |
| --- | --- | --- |
| C=CC1C[NH+](Cl)CCO1 | N | 209.0 |
| C=CC1CN(Cl)CC[OH+]1 | O | 193.6 |

O=C(O)C(C(=O)O)c1ccc([N+](=O)[O-])cc1:

| ion formed | atom | proton affinity (kcal/mol) |
| --- | --- | --- |
| O=C(O)C(C(O)=[OH+])c1ccc([N+](=O)[O-])cc1 | O | 197.3 |

NC(=O)C1CCN(Br)CC1:

| ion formed | atom | proton affinity (kcal/mol) |
| --- | --- | --- |
| NC(=O)C1CC[NH+](Br)CC1 | N | 225.5 |
| NC(=[OH+])C1CCN(Br)CC1 | O | 209.2 |

CC(=O)Nc1ccccc1N:

| ion formed | atom | proton affinity (kcal/mol) |
| --- | --- | --- |
| CC(=O)Nc1ccccc1[NH3+] | N | 224.7 |
| CC(=[OH+])Nc1ccccc1N | O | 215.8 |

CNC(=O)C(N)c1ccco1:

| ion formed | atom | proton affinity (kcal/mol) |
| --- | --- | --- |
| CNC(=O)C([NH3+])c1ccco1 | N | 225.9 |
| CNC(=[OH+])C(N)c1ccco1 | O | 224.2 |

COC(=O)CC(Br)[Si](C)(C)C:

| ion formed | atom | proton affinity (kcal/mol) |
| --- | --- | --- |
| COC(=[OH+])CC(Br)[Si](C)(C)C | O | 205.5 |
| C[OH+]C(=O)CC(Br)[Si](C)(C)C | O | 188.3 |

CCOc1c(N)n[nH]c1OC:

| ion formed | atom | proton affinity (kcal/mol) |
| --- | --- | --- |
| CCOc1c(OC)[nH][nH+]c1N | N | 229.1 |
| CCOc1c([NH3+])n[nH]c1OC | N | 214.4 |
| CC[OH+]c1c(N)n[nH]c1OC | O | 195.9 |
| CCOc1c(N)n[nH]c1[OH+]C | O | 181.6 |

COc1ccccc1O:

| ion formed | atom | proton affinity (kcal/mol) |
| --- | --- | --- |
| C[OH+]c1ccccc1O | O | 190.2 |
| COc1ccccc1[OH2+] | O | 184.4 |

NC(=O)c1cccc(C(=O)CC2CC2)c1:

| ion formed | atom | proton affinity (kcal/mol) |
| --- | --- | --- |
| NC(=[OH+])c1cccc(C(=O)CC2CC2)c1 | O | 211.9 |
| NC(=O)c1cccc(C(=[OH+])CC2CC2)c1 | O | 208.9 |